Calculated tautomeric equilibria (gas phase, 298.15 K, machine-learned potential, ±0.02 eV)

tautomer A         tautomer B         ΔH (A to B) (eV)  ΔG (A to B) (eV)
CC(=O)Oc1ccncc1Cl  C=C(O)Oc1ccncc1Cl  1.090             1.109